# Enthalpies of homolysis (calculated, gas phase, 298.15 K, ±2 kJ/mol)

## COC(=O)N1CCOC(C(=O)O)C1

bond: radicals formed | enthalpy of homolysis (kJ/mol)
- C-O: [CH3] (methyl radical) + [O]C(=O)N1CCOC(C(=O)O)C1 | 364.0
- C-O: C[O] (methoxy radical) + O=[C]N1CCOC(C(=O)O)C1 | 414.5
- C-N: CO[C]=O + O=C(O)C1C[N]CCO1 | 406.6
- C-C: COC(=O)N1C[CH]OCC1 + O=[C]O | 370.8
- C-O: COC(=O)N1CCOC([C]=O)C1 + [OH] (hydroxyl radical) | 460.7
- C-H: [CH2]OC(=O)N1CCOC(C(=O)O)C1 + [H] (hydrogen atom) | 416.8
- C-H: COC(=O)N1[CH]COC(C(=O)O)C1 + [H] (hydrogen atom) | 396.1
- C-H: COC(=O)N1C[CH]OC(C(=O)O)C1 + [H] (hydrogen atom) | 414.9
- C-H: COC(=O)N1CCO[C](C(=O)O)C1 + [H] (hydrogen atom) | 371.2
- O-H: COC(=O)N1CCOC(C([O])=O)C1 + [H] (hydrogen atom) | 465.5
- C-H: COC(=O)N1[CH]C(C(=O)O)OCC1 + [H] (hydrogen atom) | 395.7

## COC(=O)N1CCOC(C(C)(C)C)C1

- C-O: [CH3] (methyl radical) + CC(C)(C)C1CN(C([O])=O)CCO1 | 357.3
- C-O: C[O] (methoxy radical) + CC(C)(C)C1CN([C]=O)CCO1 | 410.1
- C-N: CO[C]=O + CC(C)(C)C1C[N]CCO1 | 404.7
- C-C: COC(=O)N1C[CH]OCC1 + C[C](C)C (tert-butyl radical) | 358.3
- C-C: COC(=O)N1CCOC([C](C)C)C1 + [CH3] (methyl radical) | 365.2
- C-H: [CH2]OC(=O)N1CCOC(C(C)(C)C)C1 + [H] (hydrogen atom) | 414.9
- C-H: COC(=O)N1[CH]COC(C(C)(C)C)C1 + [H] (hydrogen atom) | 395.5
- C-H: COC(=O)N1C[CH]OC(C(C)(C)C)C1 + [H] (hydrogen atom) | 407.1
- C-H: COC(=O)N1CCO[C](C(C)(C)C)C1 + [H] (hydrogen atom) | 402.0
- C-H: [CH2]C(C)(C)C1CN(C(=O)OC)CCO1 + [H] (hydrogen atom) | 425.6
- C-H: COC(=O)N1[CH]C(C(C)(C)C)OCC1 + [H] (hydrogen atom) | 391.5

## COC(=O)N1CCOC(C(C)=O)C1

- C-O: [CH3] (methyl radical) + CC(=O)C1CN(C([O])=O)CCO1 | 360.8
- C-O: C[O] (methoxy radical) + CC(=O)C1CN([C]=O)CCO1 | 412.5
- C-N: CO[C]=O + CC(=O)C1C[N]CCO1 | 405.1
- C-C: COC(=O)N1C[CH]OCC1 + C[C]=O (acetyl radical) | 338.7
- C-C: COC(=O)N1CCOC([C]=O)C1 + [CH3] (methyl radical) | 363.4
- C-H: [CH2]OC(=O)N1CCOC(C(C)=O)C1 + [H] (hydrogen atom) | 415.8
- C-H: COC(=O)N1[CH]COC(C(C)=O)C1 + [H] (hydrogen atom) | 395.5
- C-H: COC(=O)N1C[CH]OC(C(C)=O)C1 + [H] (hydrogen atom) | 410.0
- C-H: COC(=O)N1CCO[C](C(C)=O)C1 + [H] (hydrogen atom) | 356.9
- C-H: [CH2]C(=O)C1CN(C(=O)OC)CCO1 + [H] (hydrogen atom) | 402.0
- C-H: COC(=O)N1[CH]C(C(C)=O)OCC1 + [H] (hydrogen atom) | 393.9

## COC(=O)N1CCOC(C(C)C)C1

- C-O: [CH3] (methyl radical) + CC(C)C1CN(C([O])=O)CCO1 | 357.5
- C-O: C[O] (methoxy radical) + CC(C)C1CN([C]=O)CCO1 | 410.6
- C-N: CO[C]=O + CC(C)C1C[N]CCO1 | 405.7
- C-C: COC(=O)N1C[CH]OCC1 + C[CH]C (isopropyl radical) | 366.2
- C-C: C[CH]C1CN(C(=O)OC)CCO1 + [CH3] (methyl radical) | 373.1
- C-H: [CH2]OC(=O)N1CCOC(C(C)C)C1 + [H] (hydrogen atom) | 415.1
- C-H: COC(=O)N1[CH]COC(C(C)C)C1 + [H] (hydrogen atom) | 394.2
- C-H: COC(=O)N1C[CH]OC(C(C)C)C1 + [H] (hydrogen atom) | 408.1
- C-H: COC(=O)N1CCO[C](C(C)C)C1 + [H] (hydrogen atom) | 403.8
- C-H: COC(=O)N1CCOC([C](C)C)C1 + [H] (hydrogen atom) | 408.7
- C-H: [CH2]C(C)C1CN(C(=O)OC)CCO1 + [H] (hydrogen atom) | 425.7
- C-H: COC(=O)N1[CH]C(C(C)C)OCC1 + [H] (hydrogen atom) | 394.7

## COC(=O)N1CCOC(C2CC2)C1

- C-O: [CH3] (methyl radical) + [O]C(=O)N1CCOC(C2CC2)C1 | 357.5
- C-O: C[O] (methoxy radical) + O=[C]N1CCOC(C2CC2)C1 | 410.4
- C-N: CO[C]=O + C1COC(C2CC2)C[N]1 | 404.5
- C-C: COC(=O)N1C[CH]OCC1 + [CH]1CC1 | 412.0
- C-H: [CH2]OC(=O)N1CCOC(C2CC2)C1 + [H] (hydrogen atom) | 415.0
- C-H: COC(=O)N1[CH]COC(C2CC2)C1 + [H] (hydrogen atom) | 395.4
- C-H: COC(=O)N1C[CH]OC(C2CC2)C1 + [H] (hydrogen atom) | 406.2
- C-H: COC(=O)N1CCO[C](C2CC2)C1 + [H] (hydrogen atom) | 396.2
- C-H: COC(=O)N1CCOC([C]2CC2)C1 + [H] (hydrogen atom) | 451.2
- C-H: COC(=O)N1CCOC(C2[CH]C2)C1 + [H] (hydrogen atom) | 456.7
- C-H: COC(=O)N1[CH]C(C2CC2)OCC1 + [H] (hydrogen atom) | 394.4

## COC(=O)N1CCOC(Cc2ccccc2)C1

- C-O: [CH3] (methyl radical) + [O]C(=O)N1CCOC(Cc2ccccc2)C1 | 358.3
- C-O: C[O] (methoxy radical) + O=[C]N1CCOC(Cc2ccccc2)C1 | 411.0
- C-N: CO[C]=O + c1ccc(CC2C[N]CCO2)cc1 | 406.4
- C-C: COC(=O)N1C[CH]OCC1 + [CH2]c1ccccc1 (benzyl radical) | 326.1
- C-C: [CH2]C1CN(C(=O)OC)CCO1 + [c]1ccccc1 (phenyl radical) | 436.7
- C-H: [CH2]OC(=O)N1CCOC(Cc2ccccc2)C1 + [H] (hydrogen atom) | 414.9
- C-H: COC(=O)N1[CH]COC(Cc2ccccc2)C1 + [H] (hydrogen atom) | 395.7
- C-H: COC(=O)N1C[CH]OC(Cc2ccccc2)C1 + [H] (hydrogen atom) | 406.4
- C-H: COC(=O)N1CCO[C](Cc2ccccc2)C1 + [H] (hydrogen atom) | 402.6
- C-H: COC(=O)N1CCOC([CH]c2ccccc2)C1 + [H] (hydrogen atom) | 375.1
- C-H: COC(=O)N1CCOC(Cc2[c]cccc2)C1 + [H] (hydrogen atom) | 471.2
- C-H: COC(=O)N1CCOC(Cc2c[c]ccc2)C1 + [H] (hydrogen atom) | 471.1
- C-H: COC(=O)N1CCOC(Cc2cc[c]cc2)C1 + [H] (hydrogen atom) | 472.5
- C-H: COC(=O)N1[CH]C(Cc2ccccc2)OCC1 + [H] (hydrogen atom) | 398.1

## COC(=O)N1CCOC(N(C)C)C1

- C-O: [CH3] (methyl radical) + CN(C)C1CN(C([O])=O)CCO1 | 358.1
- C-O: C[O] (methoxy radical) + CN(C)C1CN([C]=O)CCO1 | 410.3
- C-N: CO[C]=O + CN(C)C1C[N]CCO1 | 403.8
- C-N: COC(=O)N1C[CH]OCC1 + C[N]C | 341.8
- C-N: C[N]C1CN(C(=O)OC)CCO1 + [CH3] (methyl radical) | 332.9
- C-H: [CH2]OC(=O)N1CCOC(N(C)C)C1 + [H] (hydrogen atom) | 415.8
- C-H: COC(=O)N1[CH]COC(N(C)C)C1 + [H] (hydrogen atom) | 395.1
- C-H: COC(=O)N1C[CH]OC(N(C)C)C1 + [H] (hydrogen atom) | 406.1
- C-H: COC(=O)N1CCO[C](N(C)C)C1 + [H] (hydrogen atom) | 392.3
- C-H: [CH2]N(C)C1CN(C(=O)OC)CCO1 + [H] (hydrogen atom) | 393.6
- C-H: COC(=O)N1[CH]C(N(C)C)OCC1 + [H] (hydrogen atom) | 388.6

## COC(=O)N1CCOC(N)C1

- C-O: [CH3] (methyl radical) + NC1CN(C([O])=O)CCO1 | 358.5
- C-O: C[O] (methoxy radical) + NC1CN([C]=O)CCO1 | 410.8
- C-N: CO[C]=O + NC1C[N]CCO1 | 405.5
- C-N: COC(=O)N1C[CH]OCC1 + [NH2] (amino radical) | 381.9
- C-H: [CH2]OC(=O)N1CCOC(N)C1 + [H] (hydrogen atom) | 415.4
- C-H: COC(=O)N1[CH]COC(N)C1 + [H] (hydrogen atom) | 403.1
- C-H: COC(=O)N1C[CH]OC(N)C1 + [H] (hydrogen atom) | 407.5
- C-H: COC(=O)N1CCO[C](N)C1 + [H] (hydrogen atom) | 398.8
- N-H: COC(=O)N1CCOC([NH])C1 + [H] (hydrogen atom) | 432.1
- C-H: COC(=O)N1[CH]C(N)OCC1 + [H] (hydrogen atom) | 393.9